## Bond dissociation enthalpies, computed (isolated molecules, 298.15 K, some bonds left out, ±2 kJ/mol)

### O=C(O)CO[N+](=O)[O-]

bond: radicals formed; bond dissociation enthalpy (kJ/mol)
- O-H: [O]C(=O)CO[N+](=O)[O-] + hydrogen atom, [H]; 470
- C-O: O=[C]CO[N+](=O)[O-] + hydroxyl radical, [OH]; 459
- C-C: O=[C]O + [CH2]O[N+](=O)[O-]; 373
- C-O: [CH2]C(=O)O + [O][N+](=O)[O-]; 314
- N-O: [O]CC(=O)O + O=[N+][O-]; 172

### C=CC1CCCCC1Br

- C-H: [CH]=CC1CCCCC1Br + hydrogen atom, [H]; 464
- C-H: C=[C]C1CCCCC1Br + hydrogen atom, [H]; 454
- C-H: C=CC1[CH]CCCC1Br + hydrogen atom, [H]; 416
- C-H: C=CC1CC[CH]CC1Br + hydrogen atom, [H]; 415
- C-H: C=CC1C[CH]CCC1Br + hydrogen atom, [H]; 414
- C-H: C=CC1CCCC[C]1Br + hydrogen atom, [H]; 409
- C-H: C=CC1CCC[CH]C1Br + hydrogen atom, [H]; 406
- C-C: vinyl radical, [CH]=C + BrC1[CH]CCCC1; 403
- C-H: C=C[C]1CCCCC1Br + hydrogen atom, [H]; 345
- C-Br: C=CC1[CH]CCCC1 + bromine atom, [Br]; 301

### CCC(F)(F)c1nncn1C(=O)N(C(C)=O)c1cccc(C)c1

- C-H: CCC(F)(F)c1nn[c]n1C(=O)N(C(C)=O)c1cccc(C)c1 + hydrogen atom, [H]; 494
- C-H: CCC(F)(F)c1nncn1C(=O)N(C(C)=O)c1[c]ccc(C)c1 + hydrogen atom, [H]; 479
- C-H: CCC(F)(F)c1nncn1C(=O)N(C(C)=O)c1[c]c(C)ccc1 + hydrogen atom, [H]; 475
- C-H: CCC(F)(F)c1nncn1C(=O)N(C(C)=O)c1cc[c]c(C)c1 + hydrogen atom, [H]; 474
- C-H: CCC(F)(F)c1nncn1C(=O)N(C(C)=O)c1c[c]cc(C)c1 + hydrogen atom, [H]; 474
- C-C: CC[C](F)F + CC(=O)N(C(=O)n1[c]nnc1)c1cccc(C)c1; 456
- C-F: CC[C](F)c1nncn1C(=O)N(C(C)=O)c1cccc(C)c1 + fluorine atom, [F]; 450
- C-N: CCC(F)(F)c1nncn1C(=O)[N]C(C)=O + Cc1c[c]ccc1; 449
- C-C: CCC(F)(F)c1nncn1C(=O)N(C(C)=O)c1c[c]ccc1 + methyl radical, [CH3]; 437
- C-H: [CH2]CC(F)(F)c1nncn1C(=O)N(C(C)=O)c1cccc(C)c1 + hydrogen atom, [H]; 430
- C-H: C[CH]C(F)(F)c1nncn1C(=O)N(C(C)=O)c1cccc(C)c1 + hydrogen atom, [H]; 422
- C-H: [CH2]C(=O)N(C(=O)n1cnnc1C(F)(F)CC)c1cccc(C)c1 + hydrogen atom, [H]; 410
- C-C: ethyl radical, [CH2]C + CC(=O)N(C(=O)n1cnnc1[C](F)F)c1cccc(C)c1; 389
- C-C: methyl radical, [CH3] + [CH2]C(F)(F)c1nncn1C(=O)N(C(C)=O)c1cccc(C)c1; 386
- C-H: [CH2]c1cccc(N(C(C)=O)C(=O)n2cnnc2C(F)(F)CC)c1 + hydrogen atom, [H]; 376
- C-C: CCC(F)(F)c1nncn1C(=O)N([C]=O)c1cccc(C)c1 + methyl radical, [CH3]; 375
- C-N: CCC(F)(F)C1=NN=C[N]1 + CC(=O)N([C]=O)c1cccc(C)c1; 358
- C-N: CCC(F)(F)c1nncn1[C]=O + CC(=O)[N]c1cccc(C)c1; 337
- C-N: CCC(F)(F)c1nncn1C(=O)[N]c1cccc(C)c1 + acetyl radical, C[C]=O; 314